Acidities of CC(=O)NCNC(=O)C(N)S(C)(=O)=O, computed (isolated molecules, 298.15 K, machine-learned potential, ±0.6 kcal/mol)

ion formed                         atom  deprotonation enthalpy (kcal/mol)
CC(=O)NC[N-]C(=O)C(N)S(C)(=O)=O    N     337.9
CC(=O)NCNC(=O)[C-](N)S(C)(=O)=O    C     342.4
CC(=O)[N-]CNC(=O)C(N)S(C)(=O)=O    N     346.4
[CH2-]S(=O)(=O)C(N)C(=O)NCNC(C)=O  C     352.9
[CH2-]C(=O)NCNC(=O)C(N)S(C)(=O)=O  C     364.1